Electron affinities of radicals (calculated, isolated molecules, 298.15 K, from a machine-learned potential, ±2 kJ/mol)

| radical | anion | electron affinity (kJ/mol) |
| --- | --- | --- |
| CC1[N]CCCCCO1 | CC1[N-]CCCCCO1 | 124 |
| CC1[N]CCCC1Cl | CC1[N-]CCCC1Cl | 130 |